# Geometry, calculated (gas phase, Å, at the energy minimum)

46
C15H27N3O
H -5.150 -1.975 -0.936
H 4.291 -1.219 0.184
O -0.189 -2.105 0.824
C -1.135 -0.571 -0.883
H 2.566 1.881 2.898
H -4.896 -1.091 -3.257
N -4.281 -1.620 -1.310
H 1.875 -0.851 -1.338
H 1.016 1.070 2.820
C 2.354 -1.132 -0.400
H -2.599 1.001 -0.715
C -3.482 -0.945 -0.286
C 1.844 1.433 2.208
H 0.576 2.076 0.597
H -4.109 -0.341 0.382
H -2.462 -2.818 -0.023
H 3.901 2.092 -1.093
C 1.365 2.494 1.227
C -4.497 -0.624 -2.357
H 1.538 -2.403 1.769
C 0.897 -1.547 1.512
H 3.304 3.389 0.973
H -2.928 -2.090 1.521
H 0.559 -1.070 2.439
H -0.345 0.172 -0.975
H 0.935 3.335 1.773
H -1.201 -0.370 1.263
H 2.381 -2.223 -0.351
C -2.570 -1.876 0.516
C -1.215 -1.175 0.517
H -0.932 -1.384 -1.585
C -2.540 -0.014 -1.109
H 2.189 3.745 -0.335
H 4.508 0.919 0.903
C -3.092 -0.061 -2.542
N 1.594 -0.560 0.731
C 3.074 1.785 -0.453
H -2.505 -0.753 -3.146
H -5.184 0.176 -2.049
H -3.090 0.910 -3.034
H 3.040 -0.353 2.269
N 3.709 -0.579 -0.342
C 2.523 0.261 1.512
H 2.289 1.404 -1.110
C 2.518 2.958 0.345
C 3.554 0.650 0.446
SMILES: C1CC[C@@H]2[C@H](C1)NCN2CO[C@H]1C[C@H]2CCN[C@H]2C1